# Enthalpies of isomers (computed, isolated molecules, 298.15 K, machine-learned potential, ±0.6 kcal/mol)

## C10H11NO3

isomer: enthalpy above the lowest of these (kcal/mol)
CC(=O)C[C@@H]1C(=O)N[C@@H]1c1ccco1: 39.3
CC(=O)C[C@@H]1NC(=O)[C@@H]1c1ccco1: 38.2
CC#C[C@@H]1C(=O)NC(=O)[C@H]1CC(C)=O: 31.7
COC(=O)CCC(=O)c1ccncc1: 19.0
NC(=O)CCC(=O)Oc1ccccc1: 0.0

## C12H14OS

C=CCCC(=S)OCc1ccccc1: 14.4
C=CCCOC(=S)Cc1ccccc1: 13.3
C=C(C)CC(=S)OCc1ccccc1: 12.3
C=CCSC(=O)CCc1ccccc1: 0.0